Reaction enthalpies from bond strengths (computed, isolated molecules, 298.15 K, bond dissociation enthalpies in kJ/mol, machine-learned potential, ±2 kJ/mol)

CSCCP(=O)(O)O + N (ammonia) -> CSN + CCP(=O)(O)O
Broken: S-C in CSCCP(=O)(O)O 308, N-H in N (ammonia) 449
Formed: S-N in CSN 281, C-H in CCP(=O)(O)O 424
ΔH = 757 - 705 = 52 kJ/mol